## Calculated conformers (isolated molecules, atoms numbered as in the SMILES, hydrogens last, from a machine-learned potential, ±0.1 kcal/mol)

### NS(=O)(=O)[C@H]1CCNC[C@@H](NC(=O)c2cccnn2)[C@H]2CCC[C@@H]21

conformer	shape	energy above the lowest (kcal/mol)
1	H25-N1-S2-O3 123°; N1-S2-C5-C6 174°; C9-C10-N11-C12 -134°; C10-N11-C12-O13 19°; N11-C12-C14-C15 -159°; hydrogen bond N8-H···O3 2.08 Å; hydrogen bond N11-H···O3 2.02 Å	0.00
2	H25-N1-S2-O3 -128°; N1-S2-C5-C6 165°; C9-C10-N11-C12 -130°; C10-N11-C12-O13 1°; N11-C12-C14-C15 -176°	0.76
3	H25-N1-S2-O3 5°; N1-S2-C5-C6 58°; C9-C10-N11-C12 -129°; C10-N11-C12-O13 -2°; N11-C12-C14-C15 176°	1.06
4	H25-N1-S2-O3 1°; N1-S2-C5-C6 164°; C9-C10-N11-C12 -121°; C10-N11-C12-O13 -1°; N11-C12-C14-C15 -177°	1.28
5	H25-N1-S2-O3 130°; N1-S2-C5-C6 -73°; C9-C10-N11-C12 -74°; C10-N11-C12-O13 4°; N11-C12-C14-C15 -180°	2.57

### O=C[C@H]1CCC[C@H]2O[C@@H](COc3ccccc3)S[C@H]12

conformer	shape	energy above the lowest (kcal/mol)
1	O1-C2-C3-C4 0°; O8-C9-C10-O11 -71°; C9-C10-O11-C12 177°; C10-O11-C12-C13 2°; C2 on C3 equatorial; O8 on C7 equatorial; S18 on C19 equatorial	0.00
2	O1-C2-C3-C4 -1°; O8-C9-C10-O11 67°; C9-C10-O11-C12 -90°; C10-O11-C12-C13 -4°; C2 on C3 equatorial; O8 on C7 equatorial; S18 on C19 equatorial	0.62
3	O1-C2-C3-C4 -1°; O8-C9-C10-O11 -69°; C9-C10-O11-C12 -78°; C10-O11-C12-C13 -3°; C2 on C3 equatorial; O8 on C7 equatorial; S18 on C19 equatorial	0.70
4	O1-C2-C3-C4 1°; O8-C9-C10-O11 -176°; C9-C10-O11-C12 78°; C10-O11-C12-C13 -176°; C2 on C3 equatorial; O8 on C7 equatorial; S18 on C19 equatorial	0.85

### C#CC[C@H](C=C)S/C=C/CCl

conformer	shape	energy above the lowest (kcal/mol)
1	C2-C3-C4-C5 -66°; C3-C4-C5-C6 -10°; C3-C4-S7-C8 67°; C4-S7-C8-C9 -145°; C8-C9-C10-Cl11 -118°	0.00
2	C2-C3-C4-C5 -65°; C3-C4-C5-C6 127°; C3-C4-S7-C8 -177°; C4-S7-C8-C9 151°; C8-C9-C10-Cl11 -113°	0.03
3	C2-C3-C4-C5 -172°; C3-C4-C5-C6 -10°; C3-C4-S7-C8 65°; C4-S7-C8-C9 -144°; C8-C9-C10-Cl11 -118°	0.37
4	C2-C3-C4-C5 59°; C3-C4-C5-C6 123°; C3-C4-S7-C8 -170°; C4-S7-C8-C9 179°; C8-C9-C10-Cl11 -114°	0.74
5	C2-C3-C4-C5 -67°; C3-C4-C5-C6 124°; C3-C4-S7-C8 -62°; C4-S7-C8-C9 145°; C8-C9-C10-Cl11 118°	0.82

### C#CC[C@H](C=C)S/C=C\CCl

conformer	shape	energy above the lowest (kcal/mol)
1	C2-C3-C4-C5 -64°; C3-C4-C5-C6 128°; C3-C4-S7-C8 -174°; C4-S7-C8-C9 150°; C8-C9-C10-Cl11 -126°	0.00
2	C2-C3-C4-C5 -66°; C3-C4-C5-C6 -9°; C3-C4-S7-C8 66°; C4-S7-C8-C9 -146°; C8-C9-C10-Cl11 129°	0.12
3	C2-C3-C4-C5 -174°; C3-C4-C5-C6 -9°; C3-C4-S7-C8 64°; C4-S7-C8-C9 -134°; C8-C9-C10-Cl11 130°	0.25
4	C2-C3-C4-C5 -65°; C3-C4-C5-C6 125°; C3-C4-S7-C8 -176°; C4-S7-C8-C9 -156°; C8-C9-C10-Cl11 131°	0.40
5	C2-C3-C4-C5 -65°; C3-C4-C5-C6 -9°; C3-C4-S7-C8 67°; C4-S7-C8-C9 -153°; C8-C9-C10-Cl11 -94°	0.50

### C=CC[C@H](Cl)CCc1ccccc1

conformer	shape	energy above the lowest (kcal/mol)
1	C1-C2-C3-C4 -117°; C2-C3-C4-Cl5 -62°; C3-C4-C6-C7 -176°; C4-C6-C7-C8 59°; C6-C7-C8-C9 75°	0.00
2	C1-C2-C3-C4 9°; C2-C3-C4-Cl5 -165°; C3-C4-C6-C7 -171°; C4-C6-C7-C8 62°; C6-C7-C8-C9 80°	0.52
3	C1-C2-C3-C4 122°; C2-C3-C4-Cl5 69°; C3-C4-C6-C7 -61°; C4-C6-C7-C8 -58°; C6-C7-C8-C9 115°	0.80
4	C1-C2-C3-C4 -114°; C2-C3-C4-Cl5 68°; C3-C4-C6-C7 -172°; C4-C6-C7-C8 59°; C6-C7-C8-C9 75°	0.90
5	C1-C2-C3-C4 -122°; C2-C3-C4-Cl5 -177°; C3-C4-C6-C7 56°; C4-C6-C7-C8 -180°; C6-C7-C8-C9 82°	1.03

### C=CNC(=O)c1ccc(OCCC[C@H](F)[C@H]2CCNCN2)cn1

conformer	shape	energy above the lowest (kcal/mol)
1	C1-C2-N3-C4 180°; C2-N3-C4-O5 0°; N3-C4-C6-C7 179°; C8-C9-O10-C11 4°; C9-O10-C11-C12 168°; C14 on C16 equatorial	0.00
2	C1-C2-N3-C4 -180°; C2-N3-C4-O5 0°; N3-C4-C6-C7 -180°; C8-C9-O10-C11 1°; C9-O10-C11-C12 180°; C14 on C16 equatorial	0.47
3	C1-C2-N3-C4 180°; C2-N3-C4-O5 0°; N3-C4-C6-C7 180°; C8-C9-O10-C11 -172°; C9-O10-C11-C12 170°; C14 on C16 equatorial	1.37
4	C1-C2-N3-C4 0°; C2-N3-C4-O5 1°; N3-C4-C6-C7 -179°; C8-C9-O10-C11 1°; C9-O10-C11-C12 80°; C14 on C16 equatorial; hydrogen bond N3-H···N23 2.14 Å	5.01
5	C1-C2-N3-C4 -1°; C2-N3-C4-O5 0°; N3-C4-C6-C7 180°; C8-C9-O10-C11 2°; C9-O10-C11-C12 178°; C14 on C16 equatorial; hydrogen bond N3-H···N23 2.14 Å	5.51